Computed tautomeric equilibria (gas phase, 298.15 K, from a machine-learned potential, ±0.011 eV)

| tautomer A | tautomer B | ΔH (A to B) (eV) | ΔG (A to B) (eV) |
| --- | --- | --- | --- |
| C=C(O)C=S | CC(=O)C=S | -0.086 | -0.141 |